Computed geometry and vibrations (isolated molecules, Å, at the energy minimum):

O=C(N[C@@H]1C[C@@H](Cl)OS[C@H](F)C1)c1nncnc1NO, C9H11ClFN5O3S:

Vibrational wavenumbers, cm⁻¹: 18, 24, 39, 56, 69, 74, 121, 131, 133, 171, 198, 230, 234, 261, 279, 309, 338, 366, 390, 396, 410, 434, 440, 510, 521, 531, 539, 560, 593, 607, 617, 670, 686, 725, 742, 755, 812, 822, 850, 872, 892, 946, 987, 994, 994, 1023, 1068, 1078, 1092, 1104, 1130, 1149, 1168, 1194, 1224, 1240, 1277, 1280, 1311, 1318, 1340, 1353, 1358, 1374, 1382, 1416, 1422, 1430, 1479, 1493, 1508, 1548, 1569, 1583, 1662, 1717, 3060, 3064, 3067, 3076, 3114, 3116, 3129, 3205, 3575, 3582, 3610
Zero-point energy: 588 kJ/mol
Entropy at 298.15 K (vibrations below 60 cm^-1 counted as 60): 589.1 J/(mol K)
Rotational constants (GHz): 0.519, 0.129, 0.121

31
C9H11ClFN5O3S
O 0.948 1.707 -0.396
C 0.197 1.024 0.300
N 0.208 -0.316 0.320
C 1.113 -1.088 -0.515
C 0.618 -1.140 -1.964
C -0.611 -1.997 -2.163
Cl -1.035 -2.014 -3.903
O -0.477 -3.316 -1.674
S 0.950 -4.079 -2.041
C 1.992 -3.505 -0.674
F 2.286 -4.571 0.162
C 1.324 -2.439 0.168
C -0.810 1.663 1.193
N -1.610 0.881 1.877
N -2.545 1.397 2.690
C -2.608 2.723 2.744
N -1.854 3.610 2.097
C -0.917 3.083 1.298
N -0.127 3.919 0.648
O -0.326 5.279 0.772
H -0.467 -0.763 0.924
H 2.057 -0.542 -0.538
H 1.412 -1.515 -2.610
H 0.392 -0.126 -2.290
H -1.485 -1.607 -1.648
H 2.942 -3.178 -1.099
H 0.369 -2.843 0.505
H 1.950 -2.297 1.048
H -3.371 3.121 3.399
H 0.559 3.608 -0.024
H -1.075 5.322 1.395

O=C(N[C@H]1C[C@@H](F)C1)c1cncnn1, C8H9FN4O:

Vibrational wavenumbers, cm⁻¹: 14, 47, 59, 69, 131, 162, 235, 282, 321, 381, 397, 408, 453, 460, 503, 603, 615, 641, 748, 749, 795, 807, 820, 883, 930, 952, 980, 1019, 1039, 1047, 1072, 1087, 1091, 1139, 1146, 1174, 1205, 1215, 1218, 1252, 1267, 1279, 1311, 1321, 1386, 1398, 1414, 1449, 1473, 1506, 1559, 1580, 1613, 1748, 3069, 3076, 3098, 3122, 3148, 3154, 3209, 3214, 3589
Zero-point energy: 461 kJ/mol
Entropy at 298.15 K (vibrations below 60 cm^-1 counted as 60): 462.1 J/(mol K)
Rotational constants (GHz): 2.059, 0.283, 0.259

23
C8H9FN4O
O -1.123 1.707 -0.798
C -0.136 1.108 -0.402
N -0.137 -0.118 0.153
C -1.338 -0.879 0.346
C -1.576 -2.140 -0.520
C -2.158 -2.795 0.735
F -1.822 -4.115 0.940
C -1.415 -1.773 1.599
C 1.224 1.739 -0.506
C 1.366 3.008 -1.075
N 2.558 3.571 -1.156
C 3.560 2.831 -0.660
N 3.475 1.620 -0.121
N 2.268 1.063 -0.047
H 0.760 -0.497 0.416
H -2.173 -0.188 0.277
H -0.628 -2.615 -0.766
H -2.197 -2.052 -1.407
H -3.241 -2.713 0.805
H -1.894 -1.383 2.492
H -0.429 -2.170 1.845
H 0.503 3.537 -1.453
H 4.553 3.254 -0.696

O=C(N[C@@H]1C[C@@H](F)C[C@@H]1Cl)N1CS[C@@H](Cc2ccncc2)C1, C15H19ClFN3OS:

Vibrational wavenumbers, cm⁻¹: 14, 26, 27, 40, 43, 65, 72, 79, 88, 116, 151, 204, 217, 229, 236, 285, 305, 346, 351, 379, 386, 413, 439, 457, 462, 501, 516, 551, 575, 610, 643, 658, 678, 704, 735, 742, 753, 773, 780, 815, 843, 868, 877, 884, 899, 905, 931, 935, 946, 951, 986, 1005, 1007, 1012, 1030, 1051, 1068, 1082, 1092, 1096, 1117, 1138, 1169, 1183, 1186, 1200, 1217, 1234, 1238, 1240, 1246, 1258, 1271, 1280, 1290, 1298, 1311, 1327, 1335, 1343, 1351, 1360, 1374, 1382, 1385, 1391, 1438, 1447, 1472, 1481, 1485, 1488, 1505, 1532, 1547, 1608, 1648, 1726, 3054, 3059, 3061, 3068, 3078, 3079, 3082, 3109, 3111, 3141, 3143, 3145, 3154, 3155, 3166, 3171, 3183, 3197, 3618
Zero-point energy: 874 kJ/mol
Entropy at 298.15 K (vibrations below 60 cm^-1 counted as 60): 628.1 J/(mol K)
Rotational constants (GHz): 0.385, 0.121, 0.098

41
C15H19ClFN3OS
O -0.109 -0.359 0.816
C -0.305 0.779 0.418
N 0.562 1.806 0.689
C 1.663 1.566 1.583
C 1.367 1.629 3.082
C 2.753 1.675 3.702
F 3.204 0.367 3.891
C 3.663 2.354 2.664
C 2.809 2.560 1.414
Cl 2.162 4.247 1.367
N -1.423 1.130 -0.318
C -1.436 2.220 -1.262
S -1.539 1.455 -2.935
C -1.932 -0.196 -2.263
C -0.756 -1.163 -2.439
C -1.144 -2.575 -2.093
C -1.812 -3.377 -3.016
C -2.185 -4.665 -2.654
N -1.943 -5.198 -1.453
C -1.301 -4.424 -0.575
C -0.886 -3.123 -0.840
C -2.294 0.068 -0.797
H 0.213 2.749 0.670
H 2.058 0.575 1.352
H 0.792 0.778 3.437
H 0.829 2.550 3.312
H 2.780 2.153 4.678
H 4.484 1.672 2.443
H 4.086 3.289 3.020
H 3.346 2.440 0.480
H -0.534 2.819 -1.207
H -2.313 2.847 -1.112
H -2.803 -0.574 -2.798
H 0.074 -0.833 -1.813
H -0.423 -1.118 -3.477
H -2.032 -3.011 -4.010
H -2.701 -5.302 -3.361
H -1.107 -4.867 0.393
H -0.375 -2.543 -0.083
H -2.167 -0.813 -0.175
H -3.325 0.416 -0.732

O=C(N[C@@H]1C[C@@H](F)C[C@H]1Cl)N1CS[C@H](Cc2ccncc2)C1, C15H19ClFN3OS:

Vibrational wavenumbers, cm⁻¹: 11, 20, 23, 26, 49, 56, 72, 86, 105, 130, 148, 173, 202, 232, 245, 271, 316, 331, 346, 362, 384, 392, 398, 444, 457, 475, 508, 519, 556, 580, 620, 678, 689, 736, 750, 773, 774, 775, 800, 812, 844, 867, 872, 886, 894, 902, 943, 945, 953, 973, 982, 1005, 1008, 1021, 1038, 1050, 1061, 1083, 1092, 1106, 1114, 1125, 1169, 1177, 1189, 1201, 1221, 1228, 1230, 1239, 1247, 1263, 1270, 1280, 1287, 1320, 1327, 1338, 1340, 1343, 1357, 1361, 1378, 1385, 1387, 1402, 1433, 1446, 1477, 1488, 1491, 1509, 1529, 1531, 1554, 1610, 1648, 1718, 3046, 3049, 3070, 3072, 3079, 3083, 3088, 3107, 3111, 3114, 3120, 3134, 3138, 3148, 3167, 3169, 3183, 3187, 3634
Zero-point energy: 874 kJ/mol
Entropy at 298.15 K (vibrations below 60 cm^-1 counted as 60): 629.2 J/(mol K)
Rotational constants (GHz): 0.315, 0.147, 0.112

41
C15H19ClFN3OS
O 1.363 -1.817 1.095
C 1.022 -0.642 1.052
N 1.318 0.180 -0.014
C 2.207 -0.262 -1.068
C 1.724 -1.454 -1.894
C 2.949 -1.784 -2.723
F 3.001 -0.893 -3.801
C 4.153 -1.517 -1.814
C 3.604 -0.709 -0.630
Cl 4.621 0.690 -0.182
N 0.304 -0.064 2.065
C -0.091 -0.938 3.165
S -1.486 -0.112 3.984
C -1.861 0.825 2.479
C -2.698 0.007 1.488
C -3.030 0.786 0.247
C -2.286 0.653 -0.923
C -2.614 1.429 -2.029
N -3.615 2.312 -2.048
C -4.327 2.432 -0.924
C -4.077 1.704 0.232
C -0.474 1.162 1.945
H 1.365 1.164 0.187
H 2.325 0.589 -1.739
H 0.863 -1.223 -2.518
H 1.485 -2.286 -1.233
H 2.937 -2.784 -3.150
H 4.607 -2.444 -1.471
H 4.901 -0.957 -2.370
H 3.524 -1.318 0.264
H -0.365 -1.917 2.779
H 0.709 -1.058 3.894
H -2.391 1.731 2.773
H -2.146 -0.897 1.223
H -3.613 -0.307 1.990
H -1.458 -0.042 -0.976
H -2.045 1.336 -2.946
H -5.142 3.145 -0.953
H -4.701 1.846 1.105
H -0.033 1.967 2.535
H -0.527 1.469 0.902